## Bond strengths of CS(=O)(=O)CCCCCN, calculated (gas phase, 298.15 K, from a machine-learned potential, ±2 kJ/mol)

bond: radicals formed; bond dissociation enthalpy (kJ/mol)
C-S: [CH3] + NCCCCC[S](=O)=O; 300
C-S: C[S](=O)=O + [CH2]CCCCN; 304
C-C: [CH2]S(C)(=O)=O + [CH2]CCCN; 389
C-C: [CH2]CS(C)(=O)=O + [CH2]CCN; 370
C-C: [CH2]CCS(C)(=O)=O + [CH2]CN; 376
C-C: [CH2]CCCS(C)(=O)=O + [CH2]N; 344
C-N: [CH2]CCCCS(C)(=O)=O + [NH2]; 359
C-H: [CH2]S(=O)(=O)CCCCCN + [H]; 438
C-H: CS(=O)(=O)[CH]CCCCN + [H]; 421
C-H: CS(=O)(=O)C[CH]CCCN + [H]; 399
C-H: CS(=O)(=O)CC[CH]CCN + [H]; 411
C-H: CS(=O)(=O)CCC[CH]CN + [H]; 416
C-H: CS(=O)(=O)CCCC[CH]N + [H]; 384
N-H: CS(=O)(=O)CCCCC[NH] + [H]; 417